**Star of single atoms of Ca and F, Ca12F8, calculated**

Start (Å):
F -0.78 6.03 0.05
Ca -1.49 3.80 -0.09
F -2.28 1.52 -0.05
Ca -2.85 -0.77 -0.04
F -3.70 -2.99 0.02
Ca -4.67 -5.42 0.11
F -2.23 -4.80 0.05
F -0.30 -3.36 0.01
F 1.74 -1.89 0.04
Ca 3.68 -0.50 0.11
Ca 5.57 0.82 0.09
Ca 7.65 2.38 0.00
Ca 3.61 2.66 -0.05
Ca 1.22 2.59 0.02
Ca -3.71 2.52 0.01
Ca -6.09 2.63 0.02
F -5.64 0.85 -0.09
Ca 2.25 -4.75 -0.04
F 4.18 -6.25 0.02
Ca 3.74 -3.15 0.04

Relaxed: Ca12F8
Energy released: 3423 kJ/mol, ±2%

Relaxed positions (Å):
F -2.24 3.23 -2.74
Ca -2.21 4.67 -1.20
F -2.53 -2.34 -0.28
Ca -0.58 -2.34 -1.20
F 0.01 -4.29 -1.84
Ca 1.58 -5.70 -1.39
F 2.14 -7.36 -2.35
F 2.48 -4.84 0.39
F 0.34 1.20 3.23
Ca -0.50 1.97 1.42
Ca 2.28 0.49 -0.89
Ca 4.20 2.90 1.30
Ca 1.66 4.22 -0.97
Ca -0.99 1.52 -2.40
Ca -3.33 -0.41 0.06
Ca -4.48 2.78 1.16
F -5.02 0.83 0.52
Ca 2.38 -2.89 1.23
F 2.49 -1.90 3.12
Ca 2.22 0.23 3.09